## Reaction enthalpies from bond strengths, computed (isolated molecules, 298.15 K, bond dissociation enthalpies in kJ/mol, machine-learned potential, ±3 kJ/mol)

COC(=O)c1cccc2cc(C(=O)O)ccc12 + methane (C) → methyl acetate (COC(C)=O) + O=C(O)c1ccc2ccccc2c1; broken C-C in COC(=O)c1cccc2cc(C(=O)O)ccc12 440.5, C-H in methane (C) 438.0; formed C-C in methyl acetate (COC(C)=O) 395.3, C-H in O=C(O)c1ccc2ccccc2c1 474.1; ΔH 878.5 - 869.4 = 9.1 kJ/mol